Proton affinities (computed, gas phase, 298.15 K, ±2 kJ/mol)

NC1CCC(Cl)C(S)C1

ion formed,atom,proton affinity (kJ/mol)
[NH3+]C1CCC(Cl)C(S)C1,N,911
NC1CCC(Cl)C([SH2+])C1,S,821

CC1NCCC1(Cl)CO

ion formed,atom,proton affinity (kJ/mol)
CC1[NH2+]CCC1(Cl)CO,N,958

N#CCCC(=O)c1cccs1

ion formed,atom,proton affinity (kJ/mol)
N#CCCC(=[OH+])c1cccs1,O,852

O=Cc1cncc(Cl)c1

ion formed,atom,proton affinity (kJ/mol)
O=Cc1c[nH+]cc(Cl)c1,N,882
[OH+]=Cc1cncc(Cl)c1,O,794

Nc1ccc(C(F)(F)F)nn1

ion formed,atom,proton affinity (kJ/mol)
Nc1ccc(C(F)(F)F)n[nH+]1,N,908
Nc1ccc(C(F)(F)F)[nH+]n1,N,908
[NH3+]c1ccc(C(F)(F)F)nn1,N,806

CN=C(C#N)Cc1ccc(N)cc1

ion formed,atom,proton affinity (kJ/mol)
C[NH+]=C(C#N)Cc1ccc(N)cc1,N,919
CN=C(C#N)Cc1ccc([NH3+])cc1,N,876
CN=C(C#[NH+])Cc1ccc(N)cc1,N,801

CC(=O)NCC(=O)N(C)CNC(C)=O

ion formed,atom,proton affinity (kJ/mol)
CC(=O)NCC(=[OH+])N(C)CNC(C)=O,O,955
CC(=O)NCC(=O)N(C)CNC(C)=[OH+],O,954
CC(=O)NCN(C)C(=O)CNC(C)=[OH+],O,932